Computed torsional energies (gas phase, the rest relaxed at each angle, atoms numbered as in the SMILES, hydrogens last, ±0.1 kcal/mol):

**C[C@@](O)([SiH3])C#N**

C1-C2-O3-H10 angle (degrees)  energy (kcal/mol)
0                             1.9
15                            2.2
30                            2.1
45                            1.9
60                            1.9
75                            2.0
90                            2.3
105                           2.7
120                           2.7
135                           2.2
150                           1.4
165                           0.6
180                           0.3
195                           0.3
210                           0.7
225                           1.0
240                           1.1
255                           0.9
270                           0.5
285                           0.2
300                           0.0
315                           0.2
330                           0.7
345                           1.3

**C1=C(c2ccco2)[C@@H]1C1CC1**

C1-C2-C3-C4 angle (degrees)  energy (kcal/mol)
0                            1.0
15                           1.2
30                           1.8
45                           2.6
60                           3.7
75                           4.9
90                           5.9
105                          5.2
120                          3.4
135                          2.0
150                          0.9
165                          0.3
180                          0.0
195                          0.1
210                          0.7
225                          1.6
240                          2.9
255                          4.6
270                          6.0
285                          4.9
300                          3.7
315                          2.6
330                          1.8
345                          1.2

**BrC[C@@H](Br)c1ccncc1**

Br1-C2-C3-Br4 angle (degrees)  energy (kcal/mol)
0                              8.7
15                             7.7
30                             5.5
45                             3.1
60                             1.7
75                             1.7
90                             3.1
105                            4.6
120                            4.9
135                            3.6
150                            1.6
165                            0.2
180                            0.0
195                            1.4
210                            4.0
225                            6.6
240                            7.4
255                            6.2
270                            4.1
285                            2.5
300                            2.4
315                            3.7
330                            5.8
345                            7.8